# Isomers, computed (isolated molecules, 298.15 K)

## C18H25N2OPS (±0.014 eV)

isomer,enthalpy above the lowest of these (eV)
C#C[C@H]1Cc2ncncc2[C@H](O[C@]2(C)CCCS2)C[C@H]1P(C)C,0.000
C#C[C@H]1Cc2ncncc2[C@H](O[C@@]2(C)CCCS2)C[C@H]1P(C)C,0.095
C#C[C@H]1Cc2ncncc2[C@H](O[C@]2(C)CCCS2)C[C@@H]1P(C)C,0.131
C#C[C@H]1Cc2ncncc2[C@H](O[C@@]2(C)CCCS2)C[C@@H]1P(C)C,0.172

## C7H12FNO (±0.009 eV)

isomer,enthalpy above the lowest of these (eV)
C=CO[C@H](/C=C/CF)CN,0.000
C=CO[C@H](/C=C\CF)CN,0.078

## C17H21F3N2OS (±0.015 eV)

isomer,enthalpy above the lowest of these (eV)
OC[C@H](/C(=N/c1ccccc1)[C@@H]1CCS[C@@H]2CCN[C@H]21)C(F)(F)F,0.000
OC[C@H](/C(=N/c1ccccc1)[C@H]1CCS[C@H]2CCN[C@H]21)C(F)(F)F,0.024
OC[C@H](/C(=N/c1ccccc1)[C@H]1CCS[C@@H]2CCN[C@@H]21)C(F)(F)F,0.049
OC[C@H](/C(=N/c1ccccc1)[C@H]1CCS[C@@H]2CCN[C@H]21)C(F)(F)F,0.286

## C7H6ClN (±0.018 eV)

isomer,enthalpy above the lowest of these (eV)
Cl/C=C/c1ccncc1,0.000
N#C[C@@H]1C=C[C@@H](Cl)C=C1,0.485
N#C/C=C/C=C/C=C\Cl,0.905

## C8H9F (±0.008 eV)

isomer,enthalpy above the lowest of these (eV)
CC#C/C(=C\F)C1CC1,0.000
CC#C/C(=C/F)C1CC1,0.021

## C9H17FO3S (±0.01 eV)

isomer,enthalpy above the lowest of these (eV)
CC(C)(C)[C@H]1C[C@]1(F)OCS(C)(=O)=O,0.000
CC(C)(C)[C@H]1C[C@@]1(F)OCS(C)(=O)=O,0.012